Deprotonation enthalpies (computed, isolated molecules, 298.15 K, machine-learned potential, ±2 kJ/mol)

NCC(=O)c1cccc(C2CC2)c1:

ion formed: atom, deprotonation enthalpy (kJ/mol)
- N[CH-]C(=O)c1cccc(C2CC2)c1: C, 1496.8
- [NH-]CC(=O)c1cccc(C2CC2)c1: N, 1591.7

NCC(=O)c1cccc(C=O)c1:

- N[CH-]C(=O)c1cccc(C=O)c1: C, 1466.0
- [NH-]CC(=O)c1cccc(C=O)c1: N, 1555.3

NCC(=O)c1cccc(CN)c1:

- N[CH-]C(=O)c1cccc(CN)c1: C, 1490.1
- [NH-]CC(=O)c1cccc(CN)c1: N, 1586.9
- [NH-]Cc1cccc(C(=O)CN)c1: N, 1603.4

NCC(=O)c1cccc(F)c1:

- N[CH-]C(=O)c1cccc(F)c1: C, 1479.7
- [NH-]CC(=O)c1cccc(F)c1: N, 1572.6

NCC(=O)c1cccc(N)c1:

- [NH-]c1cccc(C(=O)CN)c1: N, 1500.6
- N[CH-]C(=O)c1cccc(N)c1: C, 1501.9
- [NH-]CC(=O)c1cccc(N)c1: N, 1594.0

NCC(=O)c1cccc(S)c1:

- NCC(=O)c1cccc([S-])c1: S, 1389.3
- N[CH-]C(=O)c1cccc(S)c1: C, 1484.7
- [NH-]CC(=O)c1cccc(S)c1: N, 1573.3

NCC(=O)c1cccc([N+](=O)[O-])c1:

- N[CH-]C(=O)c1cccc([N+](=O)[O-])c1: C, 1449.8
- [NH-]CC(=O)c1cccc([N+](=O)[O-])c1: N, 1545.6

NCCC(=O)c1cccc(C(F)(F)F)c1:

- NC[CH-]C(=O)c1cccc(C(F)(F)F)c1: C, 1464.1
- [NH-]CCC(=O)c1cccc(C(F)(F)F)c1: N, 1586.7

NCCC(=O)c1cccc(C(N)=O)c1:

- [NH-]C(=O)c1cccc(C(=O)CCN)c1: N, 1454.8
- NC[CH-]C(=O)c1cccc(C(N)=O)c1: C, 1464.4
- [NH-]CCC(=O)c1cccc(C(N)=O)c1: N, 1530.6

NCCC(=O)c1cccc(C2CC2)c1:

- NC[CH-]C(=O)c1cccc(C2CC2)c1: C, 1493.5
- [NH-]CCC(=O)c1cccc(C2CC2)c1: N, 1598.4

NCCC(=O)c1cccc(C=O)c1:

- NC[CH-]C(=O)c1cccc(C=O)c1: C, 1469.4
- [NH-]CCC(=O)c1cccc(C=O)c1: N, 1584.2

NCCC(=O)c1cccc(CN)c1:

- NC[CH-]C(=O)c1cccc(CN)c1: C, 1486.0
- [NH-]CCC(=O)c1cccc(CN)c1: N, 1591.0
- [NH-]Cc1cccc(C(=O)CCN)c1: N, 1600.9